## Deprotonation enthalpies (computed, isolated molecules, 298.15 K, ±0.5 kcal/mol)

### NC(=O)C(C=O)C[SiH3]

{"ion_formed": "NC(=O)[C-](C=O)C[SiH3]", "atom": "C", "deprotonation_enthalpy_kcal_per_mol": 332.7}
{"ion_formed": "[NH-]C(=O)C(C=O)C[SiH3]", "atom": "N", "deprotonation_enthalpy_kcal_per_mol": 347.7}

### NC(CO)C(=O)NCC(=O)O

{"ion_formed": "NC(CO)C(=O)NCC(=O)[O-]", "atom": "O", "deprotonation_enthalpy_kcal_per_mol": 329.8}
{"ion_formed": "NC(CO)C(=O)[N-]CC(=O)O", "atom": "N", "deprotonation_enthalpy_kcal_per_mol": 331.5}
{"ion_formed": "N[C-](CO)C(=O)NCC(=O)O", "atom": "C", "deprotonation_enthalpy_kcal_per_mol": 350.9}
{"ion_formed": "NC(CO)C(=O)N[CH-]C(=O)O", "atom": "C", "deprotonation_enthalpy_kcal_per_mol": 354.4}
{"ion_formed": "NC(C[O-])C(=O)NCC(=O)O", "atom": "O", "deprotonation_enthalpy_kcal_per_mol": 355.3}
{"ion_formed": "[NH-]C(CO)C(=O)NCC(=O)O", "atom": "N", "deprotonation_enthalpy_kcal_per_mol": 359.7}

### NN1CCN(Cc2ccccc2)CC1

{"ion_formed": "[NH-]N1CCN(Cc2ccccc2)CC1", "atom": "N", "deprotonation_enthalpy_kcal_per_mol": 389.2}